**Electron affinities of radicals, calculated (isolated molecules, 298.15 K, machine-learned potential, ±0.4 kcal/mol)**

| radical | anion | electron affinity (kcal/mol) |
| --- | --- | --- |
| C=CCC(=O)N[O] | C=CCC(=O)N[O-] | 40.3 |
| C=C[CH]C(=O)NO | C=C[CH-]C(=O)NO | 45.8 |
| C=CCC(=O)[N]O | C=CCC(=O)[N-]O | 57.8 |
| [O]c1nc(F)cs1 | [O-]c1nc(F)cs1 | 65.3 |
| Cc1ccn(C([NH])=O)c1 | Cc1ccn(C([NH-])=O)c1 | 76.1 |